# Geometry of CC(C)[C@H](O)C(=O)CC#N, C7H11NO2 (computed, gas phase, Å, at the energy minimum)

21
CC(C)[C@H](O)C(=O)CC#N
H 1.8744 0.0750 1.6563
C -0.3477 0.2247 1.4288
H -2.0086 1.3652 0.6655
C 1.2993 0.4896 -2.0543
C -1.8320 0.4015 1.1434
C -2.6503 0.2884 2.3447
H -0.6844 0.2510 -1.3009
H -0.2984 -1.9476 -0.1557
H 1.0783 0.0481 -3.0251
H 2.3212 0.2321 -1.7820
C 0.6158 0.6607 0.3414
H 1.2362 1.5736 -2.1498
C 0.4190 -1.5456 -0.8736
H -2.1342 -0.3658 0.4281
N -3.3149 0.2109 3.2861
O 0.0582 -0.2409 2.4657
C 0.3301 -0.0299 -1.0001
O 1.9315 0.4190 0.7552
H 0.4637 1.7413 0.2065
H 1.4161 -1.8335 -0.5447
H 0.2269 -2.0180 -1.8356

Rotational constants (GHz): 2.628, 0.726, 0.658